# Conformers (calculated, isolated molecules, atoms numbered as in the SMILES, hydrogens last, ±0.1 kcal/mol)

## CP(C)COC(=O)OCP(C)C

{"conformer": "1", "shape": "C1-P2-C4-O5 52°; P2-C4-O5-C6 100°; C4-O5-C6-O7 4°; O5-C6-O8-C9 180°; C6-O8-C9-P10 -177°", "relative_energy_kcal_per_mol": 0.00}
{"conformer": "2", "shape": "C1-P2-C4-O5 50°; P2-C4-O5-C6 99°; C4-O5-C6-O7 2°; O5-C6-O8-C9 173°; C6-O8-C9-P10 -88°", "relative_energy_kcal_per_mol": 0.98}
{"conformer": "3", "shape": "C1-P2-C4-O5 -50°; P2-C4-O5-C6 179°; C4-O5-C6-O7 1°; O5-C6-O8-C9 -176°; C6-O8-C9-P10 90°", "relative_energy_kcal_per_mol": 1.73}
{"conformer": "4", "shape": "C1-P2-C4-O5 -176°; P2-C4-O5-C6 104°; C4-O5-C6-O7 1°; O5-C6-O8-C9 -180°; C6-O8-C9-P10 177°", "relative_energy_kcal_per_mol": 2.02}
{"conformer": "5", "shape": "C1-P2-C4-O5 -52°; P2-C4-O5-C6 177°; C4-O5-C6-O7 179°; O5-C6-O8-C9 178°; C6-O8-C9-P10 -102°", "relative_energy_kcal_per_mol": 2.82}

## CP(C)COC(=O)OCc1ccco1

{"conformer": "1", "shape": "C1-P2-C4-O5 50°; P2-C4-O5-C6 -101°; C4-O5-C6-O7 -4°; O5-C6-O8-C9 177°; C6-O8-C9-C10 -81°", "relative_energy_kcal_per_mol": 0.00}
{"conformer": "2", "shape": "C1-P2-C4-O5 50°; P2-C4-O5-C6 174°; C4-O5-C6-O7 -1°; O5-C6-O8-C9 -180°; C6-O8-C9-C10 177°", "relative_energy_kcal_per_mol": 1.14}
{"conformer": "3", "shape": "C1-P2-C4-O5 -78°; P2-C4-O5-C6 -91°; C4-O5-C6-O7 -5°; O5-C6-O8-C9 176°; C6-O8-C9-C10 -81°", "relative_energy_kcal_per_mol": 1.68}
{"conformer": "4", "shape": "C1-P2-C4-O5 -172°; P2-C4-O5-C6 -176°; C4-O5-C6-O7 2°; O5-C6-O8-C9 176°; C6-O8-C9-C10 -79°", "relative_energy_kcal_per_mol": 1.72}